**Conformers of O=[N+]([O-])c1ccc([C@H]2C[C@@H]2c2cccs2)cc1 (calculated, gas phase, atoms numbered as in the SMILES, hydrogens last, ±0.4 kJ/mol)**

conformer: shape, ΔE (kJ/mol)
- 1: O1-N2-C4-C5 -179°; C6-C7-C8-C9 150°; C9-C10-C11-C12 31°, 0.00
- 2: O1-N2-C4-C5 -180°; C6-C7-C8-C9 -29°; C9-C10-C11-C12 16°, 0.08
- 3: O1-N2-C4-C5 -1°; C6-C7-C8-C9 -33°; C9-C10-C11-C12 -126°, 1.77
- 4: O1-N2-C4-C5 179°; C6-C7-C8-C9 -138°; C9-C10-C11-C12 -104°, 5.96